# Calculated geometry and vibrations of C[C@@H]1CC[C@@](F)(CCCc2nnco2)[C@@H]1CN, C12H20FN3O (isolated molecules, Å, at the energy minimum)

37
C12H20FN3O
H 1.003 3.857 0.754
H -3.419 1.360 -1.049
N 2.885 -2.372 -0.141
H 1.785 -0.124 -0.609
H -1.880 -0.847 -1.607
C -0.356 1.647 0.045
C -1.607 0.178 -1.357
H 1.880 -1.508 -2.618
N 3.473 -2.947 0.999
H -3.248 1.848 2.039
H 0.155 -1.354 -2.876
O 1.453 -3.798 0.737
H -1.646 2.428 2.501
H -0.291 -2.634 -0.783
H -0.104 2.323 -0.781
C -0.316 0.245 -0.560
H 0.661 -3.537 -1.946
H -3.118 0.145 0.180
H 0.378 1.301 2.031
H -1.925 0.698 2.217
C 2.595 -3.761 1.461
C -1.846 1.887 0.409
H -1.455 0.723 -2.292
C 0.924 -1.406 -2.105
H -2.107 2.909 0.133
C -2.636 0.879 -0.466
C 0.653 1.884 1.153
N 0.652 3.301 1.524
C 0.953 -0.100 -1.312
H 1.637 1.527 0.831
H 1.149 0.717 -2.010
C -2.178 1.705 1.885
C 1.714 -2.899 -0.249
C 0.675 -2.669 -1.283
H 2.666 -4.390 2.329
F -0.445 -0.674 0.516
H 1.281 3.460 2.300

Vibrational wavenumbers, cm⁻¹: 19, 30, 42, 53, 113, 115, 141, 148, 187, 208, 238, 250, 282, 301, 307, 328, 344, 383, 390, 395, 476, 512, 556, 612, 651, 652, 677, 700, 752, 796, 820, 838, 853, 857, 885, 913, 935, 949, 968, 984, 997, 1000, 1018, 1020, 1040, 1056, 1076, 1077, 1103, 1123, 1133, 1136, 1152, 1190, 1208, 1222, 1228, 1253, 1263, 1268, 1296, 1308, 1318, 1326, 1340, 1347, 1365, 1371, 1381, 1401, 1407, 1408, 1429, 1439, 1479, 1484, 1487, 1495, 1504, 1506, 1515, 1532, 1564, 1625, 1660, 3000, 3006, 3034, 3044, 3045, 3048, 3055, 3057, 3064, 3091, 3100, 3102, 3106, 3111, 3112, 3118, 3129, 3298, 3497, 3583
Zero-point energy: 842.2 kJ/mol
Entropy at 298.15 K (vibrations below 60 cm^-1 counted as 60): 543.8 J/(mol K)
Rotational constants (GHz): 0.788, 0.278, 0.251